**Calculated conformers (gas phase, atoms numbered as in the SMILES, hydrogens last, ±0.1 kcal/mol)**

CCOC(F)(F)[C@@H]1[C@@H]2CCN[C@@H]2CN[C@@H]1/C=N/c1csnn1:

conformer  shape                                                                                                                                                                          ΔE (kcal/mol)
1          C1-C2-O3-C4 -109°; C2-O3-C4-F5 52°; O3-C4-C7-C8 63°; N14-C15-C16-N17 120°; C16-N17-C18-C19 -175°                                                                               0.00
2          C1-C2-O3-C4 111°; C2-O3-C4-F5 57°; O3-C4-C7-C8 68°; N14-C15-C16-N17 119°; C16-N17-C18-C19 161°; C4 on C7 equatorial; C9 on C8 axial; N11 on C12 equatorial; C16 on C15 axial   0.44
3          C1-C2-O3-C4 177°; C2-O3-C4-F5 57°; O3-C4-C7-C8 -55°; N14-C15-C16-N17 126°; C16-N17-C18-C19 172°; C4 on C7 equatorial; C9 on C8 axial; N11 on C12 equatorial; C16 on C15 axial  0.57
4          C1-C2-O3-C4 -176°; C2-O3-C4-F5 -52°; O3-C4-C7-C8 -175°; N14-C15-C16-N17 -7°; C16-N17-C18-C19 173°                                                                              1.45
5          C1-C2-O3-C4 -74°; C2-O3-C4-F5 -40°; O3-C4-C7-C8 -176°; N14-C15-C16-N17 117°; C16-N17-C18-C19 170°                                                                              2.48

CCOC(F)(F)[C@@H]1[C@@H]2CCN[C@@H]2CN[C@@H]1/C=N\c1csnn1:

conformer  shape                                                                                                                                                                                                            ΔE (kcal/mol)
1          C1-C2-O3-C4 -180°; C2-O3-C4-F5 56°; O3-C4-C7-C8 69°; N14-C15-C16-N17 91°; C16-N17-C18-C19 137°; C4 on C7 equatorial; C9 on C8 axial; N11 on C12 equatorial; C16 on C15 axial                                     0.00
2          C1-C2-O3-C4 179°; C2-O3-C4-F5 57°; O3-C4-C7-C8 179°; N14-C15-C16-N17 32°; C16-N17-C18-C19 -134°; C4 on C7 equatorial; C9 on C8 axial; N11 on C12 equatorial; C16 on C15 axial; hydrogen bond N14-H···N22 2.22 Å  0.70
3          C1-C2-O3-C4 106°; C2-O3-C4-F5 59°; O3-C4-C7-C8 -61°; N14-C15-C16-N17 97°; C16-N17-C18-C19 137°                                                                                                                   0.73
4          C1-C2-O3-C4 -107°; C2-O3-C4-F5 53°; O3-C4-C7-C8 -174°; N14-C15-C16-N17 92°; C16-N17-C18-C19 136°; C4 on C7 equatorial; C9 on C8 axial; N11 on C12 equatorial; C16 on C15 axial                                   1.09
5          C1-C2-O3-C4 178°; C2-O3-C4-F5 56°; O3-C4-C7-C8 -64°; N14-C15-C16-N17 28°; C16-N17-C18-C19 -134°; C4 on C7 equatorial; C9 on C8 axial; N11 on C12 equatorial; C16 on C15 axial; hydrogen bond N14-H···N22 2.19 Å  1.39

CCOC(F)(F)[C@@H]1[C@@H]2CCN[C@H]2CN[C@H]1/C=N/c1csnn1:

conformer  shape                                                                                                                                                                            ΔE (kcal/mol)
1          C1-C2-O3-C4 175°; C2-O3-C4-F5 -58°; O3-C4-C7-C8 61°; N14-C15-C16-N17 143°; C16-N17-C18-C19 172°; C4 on C7 axial; C9 on C8 equatorial; N11 on C12 equatorial; C16 on C15 axial    0.00
2          C1-C2-O3-C4 -176°; C2-O3-C4-F5 -55°; O3-C4-C7-C8 62°; N14-C15-C16-N17 145°; C16-N17-C18-C19 -175°; C4 on C7 axial; C9 on C8 equatorial; N11 on C12 equatorial; C16 on C15 axial  0.02
3          C1-C2-O3-C4 -106°; C2-O3-C4-F5 -61°; O3-C4-C7-C8 62°; N14-C15-C16-N17 143°; C16-N17-C18-C19 171°; C4 on C7 axial; C9 on C8 equatorial; N11 on C12 equatorial; C16 on C15 axial   0.73
4          C1-C2-O3-C4 -107°; C2-O3-C4-F5 -61°; O3-C4-C7-C8 61°; N14-C15-C16-N17 144°; C16-N17-C18-C19 -180°; C4 on C7 axial; C9 on C8 equatorial; N11 on C12 equatorial; C16 on C15 axial  0.74
5          C1-C2-O3-C4 -104°; C2-O3-C4-F5 -62°; O3-C4-C7-C8 177°; N14-C15-C16-N17 143°; C16-N17-C18-C19 169°; C4 on C7 axial; C9 on C8 equatorial; N11 on C12 equatorial; C16 on C15 axial  1.47